Calculated conformers of CC(C)(C)[C@@H](O[C@H]1CC[C@@H](S)CN1)n1ncnn1 (gas phase, atoms numbered as in the SMILES, hydrogens last, ±0.4 kJ/mol)

conformer	shape	energy above the lowest (kJ/mol)
1	C1-C2-C5-O6 -173°; C2-C5-O6-C7 -151°; C5-O6-C7-C8 167°; C9-C10-S11-H35 66°; C2-C5-N14-N15 105°; O6 on C7 axial; S11 on C10 equatorial	0.0
2	C1-C2-C5-O6 67°; C2-C5-O6-C7 -148°; C5-O6-C7-C8 -60°; C9-C10-S11-H35 79°; C2-C5-N14-N15 104°; O6 on C7 equatorial; S11 on C10 axial	4.8
3	C1-C2-C5-O6 -53°; C2-C5-O6-C7 -153°; C5-O6-C7-C8 171°; C9-C10-S11-H35 -176°; C2-C5-N14-N15 101°; O6 on C7 equatorial; S11 on C10 axial	5.1
4	C1-C2-C5-O6 -53°; C2-C5-O6-C7 -152°; C5-O6-C7-C8 174°; C9-C10-S11-H35 62°; C2-C5-N14-N15 97°; O6 on C7 equatorial; S11 on C10 axial	6.2
5	C1-C2-C5-O6 -53°; C2-C5-O6-C7 -152°; C5-O6-C7-C8 172°; C9-C10-S11-H35 -48°; C2-C5-N14-N15 100°; O6 on C7 equatorial; S11 on C10 axial	7.4